A relaxed molecule: calculated positions (Å); atoms in the order of the SMILES, hydrogens last

## FC(F)(F)CCc1ccncc1

atom,x (Å),y (Å),z (Å)
F1,2.221,-1.479,-2.476
C2,1.017,-1.968,-2.152
F3,0.407,-2.308,-3.293
F4,1.226,-3.098,-1.463
C5,0.201,-0.977,-1.370
C6,0.876,-0.571,-0.061
C7,0.025,0.415,0.687
C8,-0.943,-0.005,1.595
C9,-1.732,0.945,2.234
N10,-1.623,2.259,2.032
C11,-0.692,2.655,1.160
C12,0.144,1.784,0.472
H13,0.043,-0.110,-2.009
H14,-0.769,-1.434,-1.178
H15,1.042,-1.457,0.551
H16,1.849,-0.130,-0.277
H17,-1.079,-1.055,1.812
H18,-2.487,0.634,2.944
H19,-0.609,3.723,1.007
H20,0.883,2.175,-0.216